# Calculated isomers (isolated molecules, 298.15 K)

## C6H9FO (±1.5 kJ/mol)

isomer,enthalpy above the lowest of these (kJ/mol)
COCCC#CCF,109
C=C(/C=C/CO)CF,0

## C7H10O2S (±0.8 kJ/mol)

isomer,enthalpy above the lowest of these (kJ/mol)
CC#C/C=C/OC[S@@](C)=O,4
CC#C/C=C\OC[S@@](C)=O,0

## C8H13F2N3O3Si (±1.1 kJ/mol)

isomer,enthalpy above the lowest of these (kJ/mol)
COC(=O)C[Si@@](C)(c1nnon1)[C@H](C)C(F)F,0
COC(=O)C[Si@@](C)(c1nnon1)[C@@H](C)C(F)F,6

## C9H10N2O2 (±1 kJ/mol)

isomer,enthalpy above the lowest of these (kJ/mol)
O=C(O)CC/N=C\c1ccncc1,25
O=C(O)CC/N=C/c1ccncc1,0

## C6H12FNO2 (±1.9 kJ/mol)

isomer,enthalpy above the lowest of these (kJ/mol)
CN(CF)C(=O)CCCO,6
COCCC(=O)NCCF,28
CC(=O)OC[C@@H](CN)CF,0

## C15H16 (±3 kJ/mol)

isomer,enthalpy above the lowest of these (kJ/mol)
C#CC[C@@H]1C[C@H]1/C=C\c1ccc(C)cc1,209
C#CC/C=C/[C@@H]1C[C@H]1c1ccc(C)cc1,216
C#C[C@@H](C=C)C[C@H](C=C)c1ccccc1,211
C=CC/C=C/C=C/C=C/c1ccccc1,105
C#CC/C=C(\Cc1ccccc1)C1CC1,230
C#CC/C(=C\Cc1ccccc1)C1CC1,231
C#CC[C@@H]1CCC=C1Cc1ccccc1,122
CC#C/C=C(/c1ccc(C)cc1)C1CC1,184
C#CC/C=C(\c1ccc(C)cc1)C1CC1,215
Cc1ccc(C2=C[C@@H]3C=CC[C@H]2C3)cc1,0
C1=C[C@@H]2C=C(Cc3ccccc3)[C@H](C1)C2,17
C#CCC1=CCC[C@@H]1Cc1ccccc1,127